A relaxed molecule, calculated positions (Å). Atoms in the order of the SMILES, hydrogens last

# CC(=O)Oc1cccnc1OO

atom x y z
C1 1.936 -2.593 1.042
C2 0.931 -1.487 1.053
O3 0.611 -0.812 1.986
O4 0.399 -1.317 -0.204
C5 -0.405 -0.207 -0.359
C6 -1.765 -0.308 -0.485
C7 -2.513 0.856 -0.701
C8 -1.850 2.061 -0.776
N9 -0.513 2.166 -0.656
C10 0.175 1.068 -0.456
O11 1.517 1.136 -0.341
O12 1.978 2.497 -0.455
H13 2.133 -2.910 2.060
H14 1.586 -3.423 0.435
H15 2.854 -2.212 0.596
H16 -2.232 -1.279 -0.413
H17 -3.586 0.814 -0.803
H18 -2.383 2.986 -0.937
H19 1.125 2.966 -0.588

Bonds of each atom but hydrogen, with their lengths:
C1: C2 1.494, H13 1.084, H14 1.086, H15 1.089
C2: C1 1.494, O3 1.195, O4 1.375
O3: C2 1.195
O4: C2 1.375, C5 1.379
C5: O4 1.379, C6 1.370, C10 1.404
C6: C5 1.370, C7 1.400, H16 1.080
C7: C6 1.400, C8 1.377, H17 1.079
C8: C7 1.377, N9 1.346, H18 1.080
N9: C8 1.346, C10 1.311
C10: C5 1.404, N9 1.311, O11 1.349
O11: C10 1.349, O12 1.441
O12: O11 1.441, H19 0.982